Geometry (computed, gas phase, Å, at the energy minimum)

C[SiH2]CC(F)(F)F, C3H7F3Si:

Rotational constants (GHz): 3.760, 1.314, 1.212

14
C[SiH2]CC(F)(F)F C3H7F3Si
C -1.25 1.54 0.02
Si -1.15 -0.32 0.08
C 0.58 -0.92 0.53
C 1.67 -0.54 -0.43
F 2.87 -1.03 -0.06
F 1.44 -1.00 -1.67
F 1.82 0.79 -0.52
H -0.93 1.98 0.96
H -2.28 1.86 -0.17
H -0.62 1.94 -0.77
H -1.54 -0.91 -1.21
H -2.03 -0.85 1.14
H 0.86 -0.53 1.51
H 0.57 -2.01 0.60

C[SiH2]CC=O, C3H8OSi:

Rotational constants (GHz): 6.284, 2.557, 2.006

13
C[SiH2]CC=O C3H8OSi
C -1.03 1.46 -0.18
Si -0.89 -0.25 0.52
C 0.92 -0.79 0.54
C 1.46 -0.84 -0.85
O 2.00 0.09 -1.40
H -2.07 1.78 -0.23
H -0.49 2.18 0.43
H -0.62 1.50 -1.19
H -1.38 -0.31 1.91
H -1.66 -1.22 -0.29
H 0.98 -1.77 1.00
H 1.49 -0.06 1.13
H 1.29 -1.78 -1.40

C[SiH2]CO, C2H8OSi:

Rotational constants (GHz): 9.252, 3.651, 2.958

12
C[SiH2]CO C2H8OSi
C 0.94 -1.27 -0.72
Si -0.45 -0.03 -0.81
C -0.71 0.78 0.87
O 0.54 1.37 1.26
H 0.72 -2.04 0.01
H 1.10 -1.75 -1.69
H 1.86 -0.77 -0.43
H -0.16 1.01 -1.81
H -1.73 -0.69 -1.18
H -1.03 0.03 1.60
H -1.50 1.53 0.81
H 0.42 1.81 2.10

C[SiH2]COC(F)(F)F, C3H7F3OSi:

Rotational constants (GHz): 3.431, 0.817, 0.768

15
C[SiH2]COC(F)(F)F C3H7F3OSi
C 0.67 1.94 -1.07
Si -0.23 0.39 -1.54
C -0.75 -0.54 0.02
O 0.45 -0.82 0.77
C 0.25 -1.46 1.93
F -0.33 -2.65 1.77
F -0.52 -0.77 2.78
F 1.43 -1.65 2.50
H 1.01 2.48 -1.96
H 0.03 2.61 -0.50
H 1.54 1.70 -0.46
H 0.62 -0.50 -2.35
H -1.48 0.68 -2.28
H -1.25 -1.48 -0.23
H -1.43 0.06 0.62

C[SiH2]CP(C)C, C4H13PSi:

Rotational constants (GHz): 3.947, 1.152, 1.091

19
C[SiH2]CP(C)C C4H13PSi
C -0.69 -1.91 -2.11
Si -0.87 -0.09 -1.77
C -0.87 0.23 0.08
P 0.71 -0.23 0.91
C 0.28 0.21 2.64
C 1.72 1.24 0.49
H -1.50 -2.47 -1.64
H -0.72 -2.12 -3.18
H 0.25 -2.29 -1.70
H 0.23 0.65 -2.41
H -2.14 0.41 -2.34
H -1.12 1.28 0.30
H -1.66 -0.39 0.51
H -0.13 1.22 2.71
H -0.45 -0.50 3.03
H 1.17 0.15 3.27
H 2.65 1.21 1.05
H 1.19 2.17 0.72
H 1.96 1.23 -0.57

C[SiH2]C[S@@](C)=O, C3H10OSSi:

Rotational constants (GHz): 3.908, 1.498, 1.309

16
C[SiH2]C[S@@](C)=O C3H10OSSi
C -2.21 -0.55 0.92
Si -0.40 -0.25 1.21
C 0.28 1.15 0.14
S 0.46 0.67 -1.59
C 2.05 -0.14 -1.43
O -0.54 -0.40 -1.83
H -2.78 0.37 1.06
H -2.60 -1.29 1.62
H -2.37 -0.90 -0.10
H 0.40 -1.47 1.00
H -0.17 0.19 2.60
H -0.43 1.99 0.15
H 1.23 1.53 0.51
H 2.82 0.60 -1.21
H 2.00 -0.90 -0.65
H 2.25 -0.61 -2.39